Proton affinities of NN1CCOC(C2CC2)C1, calculated (gas phase, 298.15 K, ±2 kJ/mol)

ion formed,atom,proton affinity (kJ/mol)
N[NH+]1CCOC(C2CC2)C1,N,931.8
[NH3+]N1CCOC(C2CC2)C1,N,898.0
NN1CC[OH+]C(C2CC2)C1,O,836.2